## Calculated electron affinities of radicals (gas phase, 298.15 K, machine-learned potential, ±2 kJ/mol)

radical: anion | electron affinity (kJ/mol)
[C]#CCC=CC(=O)C[N+](=O)[O-]: [C-]#CCC=CC(=O)C[N+](=O)[O-] | 339.6
[O]C(=O)COC(=O)c1cccc(Br)c1: O=C([O-])COC(=O)c1cccc(Br)c1 | 386.0
O=C(O)[CH]OC(=O)c1cccc(Br)c1: O=C(O)[CH-]OC(=O)c1cccc(Br)c1 | 210.1